Computed enthalpies of isomers (gas phase, 298.15 K)

C15H14OS (±0.012 eV):

isomer: relative enthalpy (eV)
- C(=C\[C@@H]1C[C@H]1c1cccs1)/Oc1ccccc1: 0.028
- C(=C\[C@@H]1C[C@@H]1c1cccs1)/Oc1ccccc1: 0.020
- C(=C/[C@@H]1C[C@H]1c1cccs1)/Oc1ccccc1: 0.006
- C(=C/[C@@H]1C[C@@H]1c1cccs1)/Oc1ccccc1: 0.000

C11H11BrN2O2 (±0.03 eV):

- C=C[C@@H](N/C=C\Br)c1ccc([N+](=O)[O-])cc1: 1.255
- N#CCCC[C@@H](Br)c1ccc([N+](=O)[O-])cc1: 0.000

C16H21N3O2 (±0.013 eV):

- CC(=O)N[C@@H](CO)c1cccnc1C#C[C@@H]1CCCNC1: 0.041
- CC(=O)N[C@@H](CO)c1cccnc1C#C[C@H]1CCCNC1: 0.000

C10H16O2 (±0.01 eV):

- COC[C@H]1C=C[C@H](CCO)C=C1: 0.115
- COC[C@H]1C=C[C@@H](CCO)C=C1: 0.000